**Isomers of C4H10NO4P, calculated (isolated molecules, 298.15 K, machine-learned potential, ±0.8 kJ/mol)**

isomer: ΔH relative to the lowest isomer listed (kJ/mol)
CN(C)/C=C/OP(=O)(O)O: 14.2
CN(C)/C=C\OP(=O)(O)O: 0.0